Computed vibrations (isolated molecules, harmonic)

**O=C1N[C@@H](S)[C@H]1c1cccs1, C7H7NOS2**

Frequencies (harmonic, cm-1): 45, 60, 80, 126, 222, 251, 275, 339, 384, 405, 496, 512, 571, 607, 650, 660, 714, 763, 775, 849, 854, 870, 919, 928, 950, 991, 1017, 1065, 1098, 1139, 1167, 1191, 1270, 1276, 1334, 1352, 1377, 1392, 1480, 1576, 1858, 2680, 3082, 3092, 3213, 3227, 3255, 3623
Zero-point energy: 3.475 eV
Entropy at 298.15 K (vibrations below 60 cm^-1 counted as 60): 426.4 J/(mol K)
Rotational constants (GHz): 1.256, 0.699, 0.543

**O=C(F)c1cccnc1C(F)F, C7H4F3NO**

Frequencies (harmonic, cm-1): 22, 83, 104, 162, 192, 248, 318, 352, 393, 424, 517, 556, 574, 647, 681, 732, 768, 813, 841, 891, 988, 1014, 1036, 1087, 1106, 1134, 1172, 1224, 1270, 1282, 1314, 1385, 1415, 1489, 1489, 1619, 1637, 1874, 3148, 3187, 3216, 3233
Zero-point energy: 2.829 eV
Entropy at 298.15 K (vibrations below 60 cm^-1 counted as 60): 412.5 J/(mol K)
Rotational constants (GHz): 1.142, 0.976, 0.559